Bonds broken and formed (calculated, gas phase, 298.15 K, bond dissociation enthalpies in kcal/mol, ±0.6 kcal/mol)

COc1ccc(CC#CCC(C)=O)cc1 + N (ammonia) -> CC(=O)CC#CCN + COc1ccccc1 (anisole): ΔH 12.2 kcal/mol
  broken: C-C in COc1ccc(CC#CCC(C)=O)cc1 92.1, N-H in N (ammonia) 107.2
  formed: C-N in CC(=O)CC#CCN 73.4, C-H in COc1ccccc1 (anisole) 113.7